Conformers of CO[C@@H](Cc1nnn[nH]1)c1ccccc1NC(=O)Nc1ccn[nH]1, computed (gas phase, atoms numbered as in the SMILES, hydrogens last, machine-learned potential, ±0.1 kcal/mol)

| conformer | shape | energy above the lowest (kcal/mol) |
| --- | --- | --- |
| 1 | C1-O2-C3-C4 165°; O2-C3-C4-C5 169°; C3-C4-C5-N6 83°; O2-C3-C10-C11 132°; C14-C15-N16-C17 69°; hydrogen bond N9-H···O18 1.92 Å; hydrogen bond N16-H···O2 2.17 Å | 0.00 |
| 2 | C1-O2-C3-C4 159°; O2-C3-C4-C5 -96°; C3-C4-C5-N6 -69°; O2-C3-C10-C11 -14°; C14-C15-N16-C17 -18°; hydrogen bond N19-H···N6 2.21 Å; hydrogen bond N24-H···O18 2.08 Å | 1.49 |
| 3 | C1-O2-C3-C4 62°; O2-C3-C4-C5 58°; C3-C4-C5-N6 -82°; O2-C3-C10-C11 144°; C14-C15-N16-C17 0°; hydrogen bond N16-H···O2 1.88 Å; hydrogen bond N24-H···O18 2.07 Å | 1.88 |
| 4 | C1-O2-C3-C4 163°; O2-C3-C4-C5 63°; C3-C4-C5-N6 120°; O2-C3-C10-C11 -27°; C14-C15-N16-C17 104°; hydrogen bond N24-H···O18 2.08 Å | 3.07 |
| 5 | C1-O2-C3-C4 165°; O2-C3-C4-C5 -65°; C3-C4-C5-N6 -127°; O2-C3-C10-C11 -30°; C14-C15-N16-C17 109°; hydrogen bond N24-H···O18 2.08 Å | 4.29 |